**Computed electron affinities of radicals (gas phase, 298.15 K, ±2 kJ/mol)**

radical	anion	electron affinity (kJ/mol)
COC(C[O])(OC)C1CC1	COC(C[O-])(OC)C1CC1	196
[C]#Cc1ccncc1-c1ccccc1	[C-]#Cc1ccncc1-c1ccccc1	354
[NH]C(=O)C1CCCC(Cl)C1	[NH-]C(=O)C1CCCC(Cl)C1	298
NC(=O)[C]1CCCC(Cl)C1	NC(=O)[C-]1CCCC(Cl)C1	165